Reaction energies (computed, gas phase, 298.15 K, ±3 kJ/mol)

| reaction | type | reaction enthalpy (kJ/mol) |
| --- | --- | --- |
| CN=C(CC=NO)C(F)(F)F + water (O) = CN=C(CC=O)C(F)(F)F + hydroxylamine (NO) | reverse of the oxime formation | 57 |
| CN=C(CCO)C(F)(F)F = CN=C(CC=O)C(F)(F)F + hydrogen ([H][H]) | reverse of the hydrogenation of the C=O bond | 83 |
| CNC(CC=O)C(F)(F)F = CN=C(CC=O)C(F)(F)F + hydrogen ([H][H]) | reverse of the hydrogenation of the C=N bond | 112 |
| CN=C(CC(O)O)C(F)(F)F = CN=C(CC=O)C(F)(F)F + water (O) | reverse of the hydration of the carbonyl group | 36 |